**Conformers, computed (isolated molecules, atoms numbered as in the SMILES, hydrogens last, from a machine-learned potential, ±0.004 eV)**

ON[C@@H]1S[C@]2(O)N[C@@H](C(F)F)[C@@H]2[C@@H]1OCCS:

conformer: shape | ΔE (eV)
- 1: H18-O1-N2-C3 -81°; O1-N2-C3-S4 -156°; S4-C5-O6-H21 -153°; N7-C8-C9-F10 57°; C12-C13-O14-C15 81°; hydrogen bond O1-H···O14 2.14 Å | 0.000
- 2: H18-O1-N2-C3 -111°; O1-N2-C3-S4 -153°; S4-C5-O6-H21 -179°; N7-C8-C9-F10 53°; C12-C13-O14-C15 156° | 0.183
- 3: H18-O1-N2-C3 123°; O1-N2-C3-S4 179°; S4-C5-O6-H21 -43°; N7-C8-C9-F10 54°; C12-C13-O14-C15 117° | 0.195
- 4: H18-O1-N2-C3 -125°; O1-N2-C3-S4 -58°; S4-C5-O6-H21 26°; N7-C8-C9-F10 -67°; C12-C13-O14-C15 93° | 0.197
- 5: H18-O1-N2-C3 -110°; O1-N2-C3-S4 -153°; S4-C5-O6-H21 176°; N7-C8-C9-F10 171°; C12-C13-O14-C15 157° | 0.257

CN[C@@H]1S[C@@H](Oc2cccs2)CCC[C@@H]1/N=C\c1ccccc1:

- 1: C1-N2-C3-S4 -79°; S4-C5-O6-C7 -80°; C5-O6-C7-C8 -15°; C14-C15-N16-C17 104°; N16-C17-C18-C19 144°; hydrogen bond N2-H···N16 2.20 Å | 0.000
- 2: C1-N2-C3-S4 -65°; S4-C5-O6-C7 -69°; C5-O6-C7-C8 -1°; C14-C15-N16-C17 118°; N16-C17-C18-C19 -130° | 0.135
- 3: C1-N2-C3-S4 -66°; S4-C5-O6-C7 -69°; C5-O6-C7-C8 -179°; C14-C15-N16-C17 111°; N16-C17-C18-C19 135° | 0.135
- 4: C1-N2-C3-S4 -71°; S4-C5-O6-C7 -144°; C5-O6-C7-C8 -6°; C14-C15-N16-C17 121°; N16-C17-C18-C19 48°; hydrogen bond N2-H···N16 2.23 Å | 0.146
- 5: C1-N2-C3-S4 -72°; S4-C5-O6-C7 76°; C5-O6-C7-C8 120°; C14-C15-N16-C17 124°; N16-C17-C18-C19 45°; hydrogen bond N2-H···N16 2.23 Å | 0.148

CN[C@@H]1S[C@@H](Oc2cccs2)CCC[C@H]1/N=C/c1ccccc1:

- 1: C1-N2-C3-S4 51°; S4-C5-O6-C7 77°; C5-O6-C7-C8 115°; C14-C15-N16-C17 -134°; N16-C17-C18-C19 1° | 0.000
- 2: C1-N2-C3-S4 -156°; S4-C5-O6-C7 -70°; C5-O6-C7-C8 145°; C14-C15-N16-C17 -107°; N16-C17-C18-C19 2° | 0.042
- 3: C1-N2-C3-S4 52°; S4-C5-O6-C7 -166°; C5-O6-C7-C8 -152°; C14-C15-N16-C17 -135°; N16-C17-C18-C19 1° | 0.070
- 4: C1-N2-C3-S4 -76°; S4-C5-O6-C7 -69°; C5-O6-C7-C8 -1°; C14-C15-N16-C17 -115°; N16-C17-C18-C19 178°; hydrogen bond N2-H···N16 2.18 Å | 0.076
- 5: C1-N2-C3-S4 77°; S4-C5-O6-C7 -57°; C5-O6-C7-C8 138°; C14-C15-N16-C17 -111°; N16-C17-C18-C19 -180° | 0.095

CN[C@@H]1S[C@@H](Oc2cccs2)CCC[C@H]1/N=C\c1ccccc1:

- 1: C1-N2-C3-S4 -69°; S4-C5-O6-C7 -88°; C5-O6-C7-C8 -77°; C14-C15-N16-C17 -113°; N16-C17-C18-C19 -65° | 0.000
- 2: C1-N2-C3-S4 -78°; S4-C5-O6-C7 -154°; C5-O6-C7-C8 4°; C14-C15-N16-C17 -104°; N16-C17-C18-C19 36°; hydrogen bond N2-H···N16 2.18 Å | 0.083
- 3: C1-N2-C3-S4 58°; S4-C5-O6-C7 -167°; C5-O6-C7-C8 -137°; C14-C15-N16-C17 -110°; N16-C17-C18-C19 45° | 0.176
- 4: C1-N2-C3-S4 57°; S4-C5-O6-C7 -154°; C5-O6-C7-C8 1°; C14-C15-N16-C17 -111°; N16-C17-C18-C19 46° | 0.181
- 5: C1-N2-C3-S4 -66°; S4-C5-O6-C7 -65°; C5-O6-C7-C8 155°; C14-C15-N16-C17 -108°; N16-C17-C18-C19 -135° | 0.209

CON1CCO[C@@H](C2CC2)C1:

- 1: C1-O2-N3-C4 123°; O6-C7-C8-C9 -33°; O2 on N3 equatorial; C8 on C7 equatorial | 0.000
- 2: C1-O2-N3-C4 122°; O6-C7-C8-C9 78°; O2 on N3 equatorial; C8 on C7 equatorial | 0.070
- 3: C1-O2-N3-C4 121°; O6-C7-C8-C9 -145°; O2 on N3 axial; C8 on C7 axial | 0.166
- 4: C1-O2-N3-C4 -62°; O6-C7-C8-C9 -152°; O2 on N3 equatorial; C8 on C7 equatorial | 0.216
- 5: C1-O2-N3-C4 -59°; O6-C7-C8-C9 -34°; O2 on N3 equatorial; C8 on C7 equatorial | 0.228

COC(=O)c1ccc(Cl)cc1N(C)C:

- 1: C1-O2-C3-O4 3°; O2-C3-C5-C6 31°; C10-C11-N12-C13 12° | 0.000
- 2: C1-O2-C3-O4 -2°; O2-C3-C5-C6 144°; C10-C11-N12-C13 129° | 0.019
- 3: C1-O2-C3-O4 -3°; O2-C3-C5-C6 140°; C10-C11-N12-C13 35° | 0.098
- 4: C1-O2-C3-O4 -3°; O2-C3-C5-C6 132°; C10-C11-N12-C13 149° | 0.113